# Tautomers (calculated, isolated molecules, 298.15 K, ±0.5 kcal/mol)

tautomer A	tautomer B	ΔH (A to B) (kcal/mol)	ΔG (A to B) (kcal/mol)	B at equilibrium (%)
O=CC(O)CC=C(O)[N+](=O)[O-]	O=C(C=CC(O)[N+](=O)[O-])CO	-0.8	-1.1	87
O=C(CC=C(O)CO)[N+](=O)[O-]	O=C(C=CC(O)[N+](=O)[O-])CO	-1.2	-1.1	87
O=CC(O)C=CC(O)=[N+]([O-])O	O=C(C=CC(O)[N+](=O)[O-])CO	-10.8	-10.7	>99
O=[N+]([O-])C(O)=CC=C(O)CO	O=C(C=CC(O)[N+](=O)[O-])CO	-3.4	-4.4	>99
OC(C=CC(O)c1ccc(Cl)cc1)=C1CCC1	O=C(C=CC(O)c1ccc(Cl)cc1)C1CCC1	-9.3	-8.4	>99
O=[N+]([O-])c1ccc(C(O)C=CC(O)=CCl)cc1	O=C(C=CC(O)c1ccc([N+](=O)[O-])cc1)CCl	-4.0	-3.9	>99
OC(C=CC(O)c1ccccc1)=CF	O=C(C=CC(O)c1ccccc1)CF	-7.0	-7.5	>99